**Electron affinities of radicals (calculated, isolated molecules, 298.15 K, machine-learned potential, ±0.5 kcal/mol)**

| radical | anion | electron affinity (kcal/mol) |
| --- | --- | --- |
| CC[N]C(=O)C[N+](=O)[O-] | CC[N-]C(=O)C[N+](=O)[O-] | 77.4 |
| CN(C)[CH]C(=O)NCC(C)(C)C | CN(C)[CH-]C(=O)NCC(C)(C)C | 25.4 |
| CN(C)CC(=O)[N]CC(C)(C)C | CN(C)CC(=O)[N-]CC(C)(C)C | 65.8 |
| CN(C)[CH]C(=O)NCC(F)(F)F | CN(C)[CH-]C(=O)NCC(F)(F)F | 34.7 |
| CN(C)CC(=O)[N]CC(F)(F)F | CN(C)CC(=O)[N-]CC(F)(F)F | 77.1 |
| CN(C)[CH]C(=O)NCC(N)=O | CN(C)[CH-]C(=O)NCC(N)=O | 36.7 |
| CN(C)CC(=O)[N]CC(N)=O | CN(C)CC(=O)[N-]CC(N)=O | 75.9 |
| CN(C)CC(=O)N[CH]C(N)=O | CN(C)CC(=O)N[CH-]C(N)=O | 34.0 |
| CN(C)CC(=O)NCC([NH])=O | CN(C)CC(=O)NCC([NH-])=O | 76.5 |